**Geometry and vibrations of NS(=O)(=O)[C@@H]1CC[C@@H](NS(=O)(=O)[C@H]2CCC[C@@H](C(F)F)CC2)CC1, C14H26F2N2O4S2, computed (gas phase, Å, at the energy minimum)**

Frequencies (harmonic, cm-1): 14, 20, 29, 43, 53, 70, 77, 98, 110, 131, 152, 165, 182, 210, 216, 224, 234, 241, 258, 269, 291, 303, 312, 330, 355, 362, 370, 402, 412, 432, 443, 445, 472, 478, 488, 518, 546, 554, 562, 572, 603, 618, 650, 699, 730, 775, 787, 807, 843, 846, 868, 890, 900, 911, 920, 926, 934, 974, 989, 991, 1012, 1020, 1039, 1048, 1067, 1076, 1088, 1098, 1112, 1115, 1123, 1138, 1150, 1163, 1174, 1178, 1186, 1186, 1188, 1235, 1237, 1238, 1244, 1267, 1281, 1303, 1306, 1319, 1320, 1326, 1332, 1340, 1343, 1359, 1374, 1376, 1377, 1382, 1389, 1391, 1398, 1399, 1403, 1405, 1409, 1428, 1430, 1459, 1489, 1492, 1496, 1498, 1499, 1502, 1505, 1513, 1516, 1593, 3012, 3016, 3018, 3023, 3024, 3033, 3042, 3043, 3047, 3049, 3051, 3057, 3064, 3070, 3080, 3084, 3090, 3092, 3106, 3110, 3111, 3112, 3113, 3536, 3563, 3649
Zero-point energy: 11.446 eV
Entropy at 298.15 K (vibrations below 60 cm^-1 counted as 60): 688.0 J/(mol K)
Rotational constants (GHz): 0.596, 0.063, 0.062

50
NS(=O)(=O)[C@@H]1CC[C@@H](NS(=O)(=O)[C@H]2CCC[C@@H](C(F)F)CC2)CC1
N -1.7949 -0.1130 6.9484
S -0.4292 0.4121 6.1917
O -0.1067 1.6955 6.7334
O 0.5175 -0.6599 6.2046
C -0.9674 0.6529 4.5127
C -1.4601 -0.6461 3.8859
C -1.8776 -0.4080 2.4375
C -0.7334 0.1904 1.6267
N -1.1070 0.4566 0.2355
S -1.0530 -0.7473 -0.8750
O -2.0390 -0.4170 -1.8590
O -1.0755 -2.0190 -0.2155
C 0.5716 -0.5679 -1.5976
C 0.8304 -1.8135 -2.4505
C 2.0597 -1.7009 -3.3551
C 1.7584 -1.0983 -4.7246
C 1.4311 0.3930 -4.7246
C 1.1426 0.8251 -6.1439
F -0.0308 0.2915 -6.5819
F 1.0100 2.1782 -6.2202
C 0.2959 0.8051 -3.7860
C 0.7095 0.7791 -2.3138
C -0.2296 1.4784 2.2645
C 0.1888 1.2533 3.7143
H -2.0729 0.5339 7.6722
H -1.6805 -1.0549 7.2938
H -1.7852 1.3746 4.5874
H -2.2965 -1.0472 4.4571
H -0.6528 -1.3807 3.9218
H -2.1968 -1.3408 1.9760
H -2.7250 0.2857 2.4060
H 0.0855 -0.5332 1.5973
H -1.9446 1.0081 0.1043
H 1.2394 -0.5821 -0.7318
H -0.0460 -2.0181 -3.0702
H 0.9332 -2.6617 -1.7766
H 2.8531 -1.1372 -2.8556
H 2.4544 -2.7048 -3.5145
H 0.9188 -1.6433 -5.1637
H 2.6171 -1.2639 -5.3805
H 2.3311 0.9467 -4.4348
H 1.9214 0.5311 -6.8482
H 0.0043 1.8246 -4.0374
H -0.5844 0.1836 -3.9492
H 1.7534 1.0917 -2.2342
H 0.1364 1.5193 -1.7557
H 0.6074 1.8701 1.6864
H -1.0271 2.2274 2.2233
H 0.5109 2.1890 4.1684
H 1.0344 0.5620 3.7513